Reaction energies, computed (gas phase, 298.15 K, ±0.8 kcal/mol)

reaction	type	heat of reaction (kcal/mol)	ΔG (kcal/mol)	log10 K
CC(=O)OC1CC(C(C)=O)C(=O)O1 + [H][H] → CC(=O)OC1CC(C(C)O)C(=O)O1	hydrogenation of the C=O bond	-16.5	-7.6	5.6
CC(=O)OC1CC(C(C)=O)C(=O)O1 + O → CC(=O)C1CC(O)OC1=O + CC(=O)O	hydrolysis of the C(=O)-O bond	-2.0	-3.2	2.4
CC(=O)OC1CC(C(C)=O)C(=O)O1 + ClCl → CC(=O)OC1CC(Cl)(C(C)=O)C(=O)O1 + Cl	chlorination of a saturated carbon	-23.9	-23.7	17.4
CC(=O)OC1CC(C(C)=O)C(=O)O1 + C → CC + CC(=O)C1CC(OC=O)OC1=O	exchange of groups with methane	10.6	9.6	-7.0